Conformers (computed, gas phase, atoms numbered as in the SMILES, hydrogens last, machine-learned potential, ±0.1 kcal/mol):

**C[Si](C)(CN)C(=O)[C@@]1(CCO)C[C@@H]1C=O**

{"conformer": "1", "shape": "C1-Si2-C4-N5 -59°; Si2-C4-N5-H24 -175°; C1-Si2-C6-O7 -180°; Si2-C6-C8-C9 -43°; C6-C8-C9-C10 -64°", "relative_energy_kcal_per_mol": 0.00}
{"conformer": "2", "shape": "C1-Si2-C4-N5 -55°; Si2-C4-N5-H24 -173°; C1-Si2-C6-O7 63°; Si2-C6-C8-C9 -42°; C6-C8-C9-C10 -66°", "relative_energy_kcal_per_mol": 1.80}
{"conformer": "3", "shape": "C1-Si2-C4-N5 174°; Si2-C4-N5-H24 -60°; C1-Si2-C6-O7 54°; Si2-C6-C8-C9 -63°; C6-C8-C9-C10 -72°; hydrogen bond N5-H···O11 2.17 Å", "relative_energy_kcal_per_mol": 1.86}
{"conformer": "4", "shape": "C1-Si2-C4-N5 -50°; Si2-C4-N5-H24 -66°; C1-Si2-C6-O7 97°; Si2-C6-C8-C9 167°; C6-C8-C9-C10 -70°; hydrogen bond N5-H···O7 2.26 Å", "relative_energy_kcal_per_mol": 1.89}
{"conformer": "5", "shape": "C1-Si2-C4-N5 173°; Si2-C4-N5-H24 176°; C1-Si2-C6-O7 -68°; Si2-C6-C8-C9 86°; C6-C8-C9-C10 50°; hydrogen bond O11-H···O7 2.21 Å", "relative_energy_kcal_per_mol": 2.73}

**O=CCC(=O)COC(F)(F)F**

{"conformer": "1", "shape": "O1-C2-C3-C4 3°; C2-C3-C4-O5 -115°; C3-C4-C6-O7 20°; C4-C6-O7-C8 -172°; C6-O7-C8-F9 -60°", "relative_energy_kcal_per_mol": 0.00}
{"conformer": "2", "shape": "O1-C2-C3-C4 4°; C2-C3-C4-O5 -117°; C3-C4-C6-O7 22°; C4-C6-O7-C8 92°; C6-O7-C8-F9 -55°", "relative_energy_kcal_per_mol": 0.14}
{"conformer": "3", "shape": "O1-C2-C3-C4 -128°; C2-C3-C4-O5 0°; C3-C4-C6-O7 17°; C4-C6-O7-C8 -169°; C6-O7-C8-F9 63°", "relative_energy_kcal_per_mol": 1.54}
{"conformer": "4", "shape": "O1-C2-C3-C4 9°; C2-C3-C4-O5 117°; C3-C4-C6-O7 -173°; C4-C6-O7-C8 93°; C6-O7-C8-F9 68°", "relative_energy_kcal_per_mol": 2.45}

**O=C(CC(=O)c1ccco1)B(O)O**

{"conformer": "1", "shape": "O1-C2-C3-C4 120°; C2-C3-C4-O5 68°; C3-C4-C6-C7 178°; O1-C2-B11-O12 9°; C2-B11-O12-H19 -3°; hydrogen bond O12-H···O1 2.27 Å; hydrogen bond O13-H···O5 1.85 Å", "relative_energy_kcal_per_mol": 0.00}
{"conformer": "2", "shape": "O1-C2-C3-C4 118°; C2-C3-C4-O5 74°; C3-C4-C6-C7 2°; O1-C2-B11-O12 10°; C2-B11-O12-H19 -3°; hydrogen bond O12-H···O1 2.29 Å; hydrogen bond O13-H···O5 1.88 Å", "relative_energy_kcal_per_mol": 0.50}
{"conformer": "3", "shape": "O1-C2-C3-C4 98°; C2-C3-C4-O5 103°; C3-C4-C6-C7 2°; O1-C2-B11-O12 -6°; C2-B11-O12-H19 1°; hydrogen bond O12-H···O1 2.29 Å", "relative_energy_kcal_per_mol": 2.86}
{"conformer": "4", "shape": "O1-C2-C3-C4 -86°; C2-C3-C4-O5 -80°; C3-C4-C6-C7 -174°; O1-C2-B11-O12 -171°; C2-B11-O12-H19 179°", "relative_energy_kcal_per_mol": 2.87}

**CS(=O)(=O)c1ncccc1CCC1CCNCC1**

{"conformer": "1", "shape": "C1-S2-C5-N6 7°; C9-C10-C11-C12 62°; C10-C11-C12-C13 73°; C11-C12-C13-C14 -163°; C12 on C13 equatorial", "relative_energy_kcal_per_mol": 0.00}
{"conformer": "2", "shape": "C1-S2-C5-N6 -4°; C9-C10-C11-C12 84°; C10-C11-C12-C13 178°; C11-C12-C13-C14 63°; C12 on C13 equatorial", "relative_energy_kcal_per_mol": 0.23}
{"conformer": "3", "shape": "C1-S2-C5-N6 26°; C9-C10-C11-C12 107°; C10-C11-C12-C13 -57°; C11-C12-C13-C14 -65°; C12 on C13 equatorial", "relative_energy_kcal_per_mol": 0.31}
{"conformer": "4", "shape": "C1-S2-C5-N6 2°; C9-C10-C11-C12 61°; C10-C11-C12-C13 74°; C11-C12-C13-C14 164°; C12 on C13 equatorial", "relative_energy_kcal_per_mol": 0.83}
{"conformer": "5", "shape": "C1-S2-C5-N6 2°; C9-C10-C11-C12 4°; C10-C11-C12-C13 178°; C11-C12-C13-C14 -63°; C12 on C13 equatorial", "relative_energy_kcal_per_mol": 1.52}

**CS/C=C/C(=O)CC(C)C**

{"conformer": "1", "shape": "C1-S2-C3-C4 178°; C3-C4-C5-O6 -1°; C4-C5-C7-C8 -170°; C5-C7-C8-C9 70°", "relative_energy_kcal_per_mol": 0.00}
{"conformer": "2", "shape": "C1-S2-C3-C4 -176°; C3-C4-C5-O6 0°; C4-C5-C7-C8 -72°; C5-C7-C8-C9 -64°", "relative_energy_kcal_per_mol": 0.41}
{"conformer": "3", "shape": "C1-S2-C3-C4 -178°; C3-C4-C5-O6 -178°; C4-C5-C7-C8 171°; C5-C7-C8-C9 167°", "relative_energy_kcal_per_mol": 0.83}

**Fc1ccc(CC[C@@H](Cl)OC(F)(F)F)cc1**

{"conformer": "1", "shape": "C4-C5-C6-C7 73°; C5-C6-C7-C8 58°; C6-C7-C8-Cl9 63°; C7-C8-O10-C11 145°; C8-O10-C11-F12 58°", "relative_energy_kcal_per_mol": 0.00}
{"conformer": "2", "shape": "C4-C5-C6-C7 -64°; C5-C6-C7-C8 -64°; C6-C7-C8-Cl9 172°; C7-C8-O10-C11 151°; C8-O10-C11-F12 57°", "relative_energy_kcal_per_mol": 0.18}
{"conformer": "3", "shape": "C4-C5-C6-C7 94°; C5-C6-C7-C8 -176°; C6-C7-C8-Cl9 174°; C7-C8-O10-C11 144°; C8-O10-C11-F12 177°", "relative_energy_kcal_per_mol": 0.92}
{"conformer": "4", "shape": "C4-C5-C6-C7 -89°; C5-C6-C7-C8 175°; C6-C7-C8-Cl9 62°; C7-C8-O10-C11 142°; C8-O10-C11-F12 175°", "relative_energy_kcal_per_mol": 1.21}
{"conformer": "5", "shape": "C4-C5-C6-C7 62°; C5-C6-C7-C8 73°; C6-C7-C8-Cl9 171°; C7-C8-O10-C11 150°; C8-O10-C11-F12 -57°", "relative_energy_kcal_per_mol": 2.08}